Computed tautomers (gas phase, 298.15 K, from a machine-learned potential, ±3 kJ/mol)

tautomer A	tautomer B	ΔH (A to B) (kJ/mol)	ΔG (A to B) (kJ/mol)
C#Cc1ccc(C(=C)O)cc1	C#Cc1ccc(C(C)=O)cc1	-50	-52
COC(=O)C(N)C(O)=NCC(F)(F)F	COC(=O)C(N)C(=O)NCC(F)(F)F	-49	-50
COC(O)=C(N)C(O)=NCC(F)(F)F	COC(=O)C(N)C(=O)NCC(F)(F)F	-83	-86
COC(=O)C(=N)C(O)NCC(F)(F)F	COC(=O)C(N)C(=O)NCC(F)(F)F	-103	-105
COC(O)C(=N)C(=O)NCC(F)(F)F	COC(=O)C(N)C(=O)NCC(F)(F)F	-85	-87